## Computed reaction thermochemistry (isolated molecules, 298.15 K, ±2 to 6 kJ/mol)

reaction	type	ΔH (kJ/mol)	Gibbs energy of reaction (kJ/mol)
COC(=O)C1CC(=O)N(C(=O)OC)C1 + chlorine, ClCl ⇌ COC(=O)N1CC(C(=O)OCCl)CC1=O + hydrogen chloride, Cl	chlorination of a saturated carbon	-117	-113
COC(=O)C1CC(=O)N(C(=O)OC)C1 + water, O ⇌ methanol, CO + COC(=O)C1CC(=O)N(C(=O)O)C1	hydrolysis of the C(=O)-O bond	-6	-9
COC(=O)C1CC(=O)N(C(=O)OC)C1 + methane, C ⇌ COC(=O)N1CC(C)CC1=O + methyl formate, COC=O	exchange of groups with methane	31	23
COC(=O)C1CC(=O)N(C(=O)OC)C1 + chlorine, ClCl ⇌ COC(=O)N1CC(Cl)(C(=O)OC)CC1=O + hydrogen chloride, Cl	chlorination of a saturated carbon	-112	-109
COC(=O)C1CC(=O)N(C(=O)OC)C1 + water, O ⇌ methanol, CO + COC(=O)N1CC(C(=O)O)CC1=O	hydrolysis of the C(=O)-O bond	22	17
O=C(OCOc1nnn[nH]1)c1cncc(NC(=O)C2CCCC2)c1 + chlorine, ClCl ⇌ O=C(OCOc1nnn[nH]1)c1cncc(NC(=O)C2CCC(Cl)C2)c1 + hydrogen chloride, Cl	chlorination of a saturated carbon	-135	-130
O=C(OCOc1nnn[nH]1)c1cncc(NC(=O)C2CCCC2)c1 + water, O ⇌ O=C(O)c1cncc(NC(=O)C2CCCC2)c1 + OCOc1nnn[nH]1	hydrolysis of the C(=O)-O bond	-12	-22
O=C(OCOc1nnn[nH]1)c1cncc(NC(=O)C2CCCC2)c1 + methane, C ⇌ methylcyclopentane, CC1CCCC1 + O=CNc1cncc(C(=O)OCOc2nnn[nH]2)c1	exchange of groups with methane	40	26
O=C(OCOc1nnn[nH]1)c1cncc(NC(=O)C2CCCC2)c1 + methane, C ⇌ Cc1cncc(NC(=O)C2CCCC2)c1 + O=COCOc1nnn[nH]1	exchange of groups with methane	38	19
O=C(OCOc1nnn[nH]1)c1cncc(NC(=O)C2CCCC2)c1 + chlorine, ClCl ⇌ O=C(OCOc1nnn[nH]1)c1cncc(NC(=O)C2(Cl)CCCC2)c1 + hydrogen chloride, Cl	chlorination of a saturated carbon	-135	-130
O=C(OCOc1nnn[nH]1)c1cncc(NC(=O)C2CCCC2)c1 + chlorine, ClCl ⇌ O=C(OCOc1nnn[nH]1)c1cc(NC(=O)C2CCCC2)cnc1Cl + hydrogen chloride, Cl	chlorination of the aromatic ring	-100	-99
O=C(OCOc1nnn[nH]1)c1cncc(NC(=O)C2CCCC2)c1 + chlorine, ClCl ⇌ O=C(OCOc1nnn[nH]1)c1cncc(NC(=O)C2CCCC2)c1Cl + hydrogen chloride, Cl	chlorination of the aromatic ring	-100	-96
O=C(OCOc1nnn[nH]1)c1cncc(NC(=O)C2CCCC2)c1 + nitric acid, O[N+](=O)[O-] ⇌ O=C(OCOc1nnn[nH]1)c1cncc(NC(=O)C2CCCC2)c1[N+](=O)[O-] + water, O	nitration of the aromatic ring with nitric acid	-89	-80
NC(=O)C1CCC(Br)C1 + chlorine, ClCl ⇌ NC(=O)C1(Cl)CCC(Br)C1 + hydrogen chloride, Cl	chlorination of a saturated carbon	-124	-119
NC(=O)C1CCC(Br)C1 + water, O ⇌ ammonia, N + O=C(O)C1CCC(Br)C1	hydrolysis of the C(=O)-N bond	5	8
NC(=O)C1CCC(Br)C1 ⇌ NC(=O)C1C=CCC1 + hydrogen bromide, Br	loss of hydrogen bromide	72	28
NC(=O)C1CCC(Br)C1 + hydrogen chloride, Cl ⇌ NC(=O)C1CCC(Cl)C1 + hydrogen bromide, Br	exchange of bromine for chlorine	8	7
NC(=O)C1CCC(Br)C1 + chlorine, ClCl ⇌ NC(=O)C1CC(Br)CC1Cl + hydrogen chloride, Cl	chlorination of a saturated carbon	-124	-119
NC(=O)C1CCC(Br)C1 + methane, C ⇌ CC1CCC(Br)C1 + formamide, NC=O	exchange of groups with methane	39	30
NC(=O)C1CCC(Br)C1 ⇌ NC(=O)C1CC=CC1 + hydrogen bromide, Br	loss of hydrogen bromide	73	26
NC(=O)C1CCC(Br)C1 + ammonia, N ⇌ NC(=O)C1CCC(N)C1 + hydrogen bromide, Br	exchange of bromine for amino	15	22
CSc1cc(C=O)c([N+](=O)[O-])o1 + water, O ⇌ CSc1cc(C(O)O)c([N+](=O)[O-])o1	hydration of the carbonyl group	-26	23
CSc1cc(C=O)c([N+](=O)[O-])o1 + hydrogen peroxide, OO ⇌ CSc1cc(C(=O)O)c([N+](=O)[O-])o1 + water, O	oxidation of the C(=O)-H group with hydrogen peroxide	-359	-350
CSc1cc(C=O)c([N+](=O)[O-])o1 + hydrogen, [H][H] ⇌ CSc1cc(CO)c([N+](=O)[O-])o1	hydrogenation of the C=O bond	-80	-42
CSc1cc(C=O)c([N+](=O)[O-])o1 + methylamine, CN ⇌ CN=Cc1cc(SC)oc1[N+](=O)[O-] + water, O	imine formation with methylamine	-34	-28
CSc1cc(C=O)c([N+](=O)[O-])o1 + methane, C ⇌ formaldehyde, C=O + CSc1cc(C)c([N+](=O)[O-])o1	exchange of groups with methane	33	26
CSc1cc(C=O)c([N+](=O)[O-])o1 + chlorine, ClCl ⇌ O=Cc1cc(SCCl)oc1[N+](=O)[O-] + hydrogen chloride, Cl	chlorination of a saturated carbon	-107	-104
CSc1cc(C=O)c([N+](=O)[O-])o1 + chlorine, ClCl ⇌ CSc1oc([N+](=O)[O-])c(C=O)c1Cl + hydrogen chloride, Cl	chlorination of the aromatic ring	-95	-94
CSc1cc(C=O)c([N+](=O)[O-])o1 + methanol, CO ⇌ COC(O)c1cc(SC)oc1[N+](=O)[O-]	addition of methanol to the carbonyl group	-46	9
C=CS(=O)(=O)CCCO + hydrogen chloride, Cl ⇌ CC(Cl)S(=O)(=O)CCCO	addition of hydrogen chloride to the C=C bond	-70	-24
C=CS(=O)(=O)CCCO + hydrogen bromide, Br ⇌ CC(Br)S(=O)(=O)CCCO	addition of hydrogen bromide to the C=C bond	-76	-30
C=CS(=O)(=O)CCCO + water, O ⇌ O=S(=O)(CCO)CCCO	addition of water to the C=C bond	-54	-5
C=CS(=O)(=O)CCCO + water, O ⇌ CC(O)S(=O)(=O)CCCO	addition of water to the C=C bond	-66	-15
C=CS(=O)(=O)CCCO + methane, C ⇌ C=CS(=O)(=O)CCC + methanol, CO	exchange of groups with methane	31	18
C=CS(=O)(=O)CCCO ⇌ C=CCS(=O)(=O)C=C + water, O	loss of water	43	-7
C=CS(=O)(=O)CCCO + methane, C ⇌ C=CS(C)(=O)=O + 1-propanol, CCCO	exchange of groups with methane	23	9
C=CS(=O)(=O)CCCO + hydrogen chloride, Cl ⇌ O=S(=O)(CCCl)CCCO	addition of hydrogen chloride to the C=C bond	-65	-20
CCc1cc(F)cc(S)c1 + chlorine, ClCl ⇌ Fc1cc(S)cc(CCCl)c1 + hydrogen chloride, Cl	chlorination of a saturated carbon	-119	-117
CCc1cc(F)cc(S)c1 + chlorine, ClCl ⇌ CC(Cl)c1cc(F)cc(S)c1 + hydrogen chloride, Cl	chlorination of a saturated carbon	-123	-119
CCc1cc(F)cc(S)c1 + nitric acid, O[N+](=O)[O-] ⇌ CCc1cc(F)c([N+](=O)[O-])c(S)c1 + water, O	nitration of the aromatic ring with nitric acid	-93	-85
CCc1cc(F)cc(S)c1 + chlorine, ClCl ⇌ CCc1cc(S)cc(F)c1Cl + hydrogen chloride, Cl	chlorination of the aromatic ring	-112	-109
CCc1cc(F)cc(S)c1 + methane, C ⇌ ethane, CC + Cc1cc(F)cc(S)c1	exchange of groups with methane	11	6
CCc1cc(F)cc(S)c1 + chlorine, ClCl ⇌ CCc1cc(F)c(Cl)c(S)c1 + hydrogen chloride, Cl	chlorination of the aromatic ring	-112	-109
CCc1cc(F)cc(S)c1 + nitric acid, O[N+](=O)[O-] ⇌ CCc1cc(S)cc(F)c1[N+](=O)[O-] + water, O	nitration of the aromatic ring with nitric acid	-96	-88
NCc1cc(Cl)[nH]n1 + chlorine, ClCl ⇌ NCc1n[nH]c(Cl)c1Cl + hydrogen chloride, Cl	chlorination of the aromatic ring	-108	-106
NCc1cc(Cl)[nH]n1 + chlorine, ClCl ⇌ NC(Cl)c1cc(Cl)[nH]n1 + hydrogen chloride, Cl	chlorination of a saturated carbon	-141	-137
NCc1cc(Cl)[nH]n1 + nitric acid, O[N+](=O)[O-] ⇌ NCc1n[nH]c(Cl)c1[N+](=O)[O-] + water, O	nitration of the aromatic ring with nitric acid	-107	-100
CC(C)(C)N1C=CNC=C1 + hydrogen bromide, Br ⇌ CC(C)(C)N1C=CNCC1Br	addition of hydrogen bromide to the C=C bond	-87	-39
CC(C)(C)N1C=CNC=C1 + hydrogen chloride, Cl ⇌ CC(C)(C)N1C=CNCC1Cl	addition of hydrogen chloride to the C=C bond	-74	-26
CC(C)(C)N1C=CNC=C1 + methane, C ⇌ ethane, CC + CC(C)N1C=CNC=C1	exchange of groups with methane	16	10
CC(C)(C)N1C=CNC=C1 + bromine, BrBr ⇌ CC(C)(C)N1C=CNC(Br)C1Br	addition of bromine to the C=C bond	-157	-108
CC(C)(C)N1C=CNC=C1 + hydrogen chloride, Cl ⇌ CC(C)(C)N1C=CNC(Cl)C1	addition of hydrogen chloride to the C=C bond	-66	-19
CC(C)(C)N1C=CNC=C1 + hydrogen, [H][H] ⇌ CC(C)(C)N1C=CNCC1	hydrogenation of the C=C bond	-106	-68
CC(C)(C)N1C=CNC=C1 + hydrogen bromide, Br ⇌ CC(C)(C)N1C=CNC(Br)C1	addition of hydrogen bromide to the C=C bond	-76	-29
CC(C)(C)N1C=CNC=C1 + water, O ⇌ CC(C)(C)N1C=CNCC1O	addition of water to the C=C bond	-61	-8
FC(F)C12CCCCC1C(F)(C(F)(F)F)NC2 + chlorine, ClCl ⇌ FC(F)C12CCC(Cl)CC1C(F)(C(F)(F)F)NC2 + hydrogen chloride, Cl	chlorination of a saturated carbon	-130	-128
FC(F)C12CCCCC1C(F)(C(F)(F)F)NC2 + methane, C ⇌ CC1(F)NCC2(C(F)F)CCCCC12 + fluoroform, FC(F)F	exchange of groups with methane	13	5
FC(F)C12CCCCC1C(F)(C(F)(F)F)NC2 + methane, C ⇌ CC12CCCCC1C(F)(C(F)(F)F)NC2 + FCF	exchange of groups with methane	40	32
FC(F)C12CCCCC1C(F)(C(F)(F)F)NC2 + chlorine, ClCl ⇌ FC(F)C12CCCCC1(Cl)C(F)(C(F)(F)F)NC2 + hydrogen chloride, Cl	chlorination of a saturated carbon	-95	-90
COc1cc(S(C)(=O)=O)no1 + chlorine, ClCl ⇌ COc1onc(S(C)(=O)=O)c1Cl + hydrogen chloride, Cl	chlorination of the aromatic ring	-87	-87
COc1cc(S(C)(=O)=O)no1 + nitric acid, O[N+](=O)[O-] ⇌ COc1onc(S(C)(=O)=O)c1[N+](=O)[O-] + water, O	nitration of the aromatic ring with nitric acid	-76	-70
COc1cc(S(C)(=O)=O)no1 + chlorine, ClCl ⇌ COc1cc(S(=O)(=O)CCl)no1 + hydrogen chloride, Cl	chlorination of a saturated carbon	-91	-89
COc1cc(S(C)(=O)=O)no1 + chlorine, ClCl ⇌ CS(=O)(=O)c1cc(OCCl)on1 + hydrogen chloride, Cl	chlorination of a saturated carbon	-115	-112
COc1cc2ccc(F)cc2o1 + chlorine, ClCl ⇌ COc1cc2cc(Cl)c(F)cc2o1 + hydrogen chloride, Cl	chlorination of the aromatic ring	-110	-108
COc1cc2ccc(F)cc2o1 + nitric acid, O[N+](=O)[O-] ⇌ COc1cc2cc([N+](=O)[O-])c(F)cc2o1 + water, O	nitration of the aromatic ring with nitric acid	-100	-95
COc1cc2ccc(F)cc2o1 + chlorine, ClCl ⇌ COc1cc2ccc(F)c(Cl)c2o1 + hydrogen chloride, Cl	chlorination of the aromatic ring	-104	-103
COc1cc2ccc(F)cc2o1 + nitric acid, O[N+](=O)[O-] ⇌ COc1cc2c([N+](=O)[O-])cc(F)cc2o1 + water, O	nitration of the aromatic ring with nitric acid	-127	-121
COc1cc2ccc(F)cc2o1 + chlorine, ClCl ⇌ Fc1ccc2cc(OCCl)oc2c1 + hydrogen chloride, Cl	chlorination of a saturated carbon	-119	-116
CC(=O)OCCC(O)Br ⇌ CC(=O)OCC=CBr + water, O	loss of water	68	18
CC(=O)OCCC(O)Br + methane, C ⇌ CCCOC(C)=O + OCBr	exchange of groups with methane	35	21
CC(=O)OCCC(O)Br + ammonia, N ⇌ CC(=O)OCCC(N)O + hydrogen bromide, Br	exchange of bromine for amino	-4	0
CC(=O)OCCC(O)Br ⇌ CC(=O)OCCC(=O)Br + hydrogen, [H][H]	loss of hydrogen from the alcohol	53	15
CC(=O)OCCC(O)Br + hydrogen chloride, Cl ⇌ CC(=O)OCCC(O)Cl + hydrogen bromide, Br	exchange of bromine for chlorine	6	5
CC(=O)OCCC(O)Br ⇌ CC(=O)OCC=CO + hydrogen bromide, Br	loss of hydrogen bromide	56	12
CC(=O)OCCC(O)Br + chlorine, ClCl ⇌ O=C(CCl)OCCC(O)Br + hydrogen chloride, Cl	chlorination of a saturated carbon	-96	-92
CC(=O)OCCC(O)Br + methane, C ⇌ CC(O)Br + ethyl acetate, CCOC(C)=O	exchange of groups with methane	12	-1